**Isomers (calculated, gas phase, 298.15 K)**

**C15H15NOS (±0.012 eV)**

isomer: ΔH relative to the lowest isomer listed (eV)
C=C[C@@H](N/C=C\Oc1ccccc1)c1cccs1: 0.000
C=C[C@@H](N/C=C/Oc1ccccc1)c1cccs1: 0.099

**C18H18 (±0.03 eV)**

Cc1ccc(/C=C/C=C/c2ccc(C)cc2)cc1: 0.000
C=C(/C=C/c1ccc(C)cc1)c1ccc(C)cc1: 0.115
C=C(/C=C/Cc1ccccc1)c1ccc(C)cc1: 0.334
Cc1ccc(C=C=CCc2ccc(C)cc2)cc1: 0.794
Cc1ccc(C=C=CCCc2ccccc2)cc1: 0.811
C(=C\[C@@H]1C[C@@H]1c1ccccc1)/Cc1ccccc1: 0.821